Bond lengths and angles, computed (gas phase, atoms numbered as in the SMILES, hydrogens last)

N#C[C@H](N)C(=O)NC[N+](=O)[O-]

bond	length (Å)
N1#C2	1.156
C2-C3	1.473
C3-N4	1.455
C3-C5	1.536
C5=O6	1.207
C5-N7	1.367
N7-C8	1.407
C8-N9	1.528
N9=O10	1.216
N9-O11	1.217

angle	value (degrees)
N1-C2-C3	175.1
C2-C3-N4	114.2
C2-C3-C5	109.6
N4-C3-C5	111.1
C3-C5-O6	122.6
C3-C5-N7	113.0
O6-C5-N7	124.3
C5-N7-C8	118.9
N7-C8-N9	112.0
C8-N9-O10	115.1
C8-N9-O11	118.5
O10-N9-O11	126.4

CNCC(C)(C)c1ccnnc1O[C@H](N)O[C@H]1CCCSCNC1

bond	length (Å)
C1-N2	1.455
N2-C3	1.453
C3-C4	1.533
C4-C5	1.536
C4-C6	1.534
C4-C7	1.522
C7:C8	1.377
C8:C9	1.399
C9:N10	1.320
N10:N11	1.337
N11:C12	1.320
C12-O13	1.354
O13-C14	1.442
C14-N15	1.425
C14-O16	1.379
O16-C17	1.439
C17-C18	1.520
C18-C19	1.533
C19-C20	1.538
C20-S21	1.814
S21-C22	1.816
C22-N23	1.442
N23-C24	1.453
C12:C7	1.417
C24-C17	1.517

angle	value (degrees)
C1-N2-C3	111.5
N2-C3-C4	114.4
C3-C4-C5	106.3
C3-C4-C6	108.9
C3-C4-C7	111.8
C5-C4-C6	109.8
C5-C4-C7	109.0
C6-C4-C7	111.0
C4-C7-C8	123.7
C4-C7-C12	122.9
C8-C7-C12	113.4
C7-C8-C9	119.4
C8-C9-N10	123.7
C9-N10-N11	118.1

CNCC(C)(C)c1ccnnc1O[C@H](N)O[C@@H]1CCCSCNC1

bond	length (Å)
C1-N2	1.455
N2-C3	1.460
C3-C4	1.548
C4-C5	1.527
C4-C6	1.534
C4-C7	1.521
C7:C8	1.375
C8:C9	1.401
C9:N10	1.318
N10:N11	1.340
N11:C12	1.320
C12-O13	1.346
O13-C14	1.440
C14-N15	1.437
C14-O16	1.375
O16-C17	1.448
C17-C18	1.518
C18-C19	1.524
C19-C20	1.534
C20-S21	1.811
S21-C22	1.842
C22-N23	1.430
N23-C24	1.454
C12:C7	1.422
C24-C17	1.524

angle	value (degrees)
C1-N2-C3	114.2
N2-C3-C4	112.3
C3-C4-C5	108.4
C3-C4-C6	110.6
C3-C4-C7	109.4
C5-C4-C6	107.9
C5-C4-C7	111.2
C6-C4-C7	109.5
C4-C7-C8	123.4
C4-C7-C12	123.4
C8-C7-C12	113.1
C7-C8-C9	119.8
C8-C9-N10	123.6
C9-N10-N11	118.1

CC(=O)NC[C@H](OC(C)=O)C(N)=O

bond	length (Å)
C1-C2	1.508
C2=O3	1.221
C2-N4	1.357
N4-C5	1.445
C5-C6	1.521
C6-O7	1.430
O7-C8	1.362
C8-C9	1.493
C8=O10	1.200
C6-C11	1.522
C11-N12	1.348
C11=O13	1.218

angle	value (degrees)
C1-C2-O3	121.8
C1-C2-N4	115.6
O3-C2-N4	122.6
C2-N4-C5	122.1
N4-C5-C6	112.0
C5-C6-O7	110.9
C5-C6-C11	110.2
O7-C6-C11	108.2
C6-O7-C8	115.1
O7-C8-C9	110.9
O7-C8-O10	122.6
C9-C8-O10	126.4
C6-C11-N12	115.9
C6-C11-O13	120.2